Proton affinities (computed, isolated molecules, 298.15 K, machine-learned potential, ±1.9 kJ/mol)

**CS(=O)(=O)CF**

{"ion_formed": "CS(=O)(=[OH+])CF", "atom": "O", "proton_affinity_kj_per_mol": 769.4}

**CC(=O)NCS(N)(=O)=O**

{"ion_formed": "CC(=[OH+])NCS(N)(=O)=O", "atom": "O", "proton_affinity_kj_per_mol": 881.5}

**C=CCC(=O)C=CC**

{"ion_formed": "C=CCC(=[OH+])C=CC", "atom": "O", "proton_affinity_kj_per_mol": 880.8}

**C=CC=NC(=O)O**

{"ion_formed": "C=CC=[NH+]C(=O)O", "atom": "N", "proton_affinity_kj_per_mol": 894.1}
{"ion_formed": "C=CC=NC(O)=[OH+]", "atom": "O", "proton_affinity_kj_per_mol": 836.9}

**COC(C)=NCSC**

{"ion_formed": "COC(C)=[NH+]CSC", "atom": "N", "proton_affinity_kj_per_mol": 954.5}
{"ion_formed": "COC(C)=NC[SH+]C", "atom": "S", "proton_affinity_kj_per_mol": 869.3}
{"ion_formed": "C[OH+]C(C)=NCSC", "atom": "O", "proton_affinity_kj_per_mol": 779.0}

**ONC1CCCSC1**

{"ion_formed": "O[NH2+]C1CCCSC1", "atom": "N", "proton_affinity_kj_per_mol": 903.3}
{"ion_formed": "ONC1CCC[SH+]C1", "atom": "S", "proton_affinity_kj_per_mol": 860.3}

**C#CCC(N)CBr**

{"ion_formed": "C#CCC([NH3+])CBr", "atom": "N", "proton_affinity_kj_per_mol": 913.8}

**O=C(O)CCN=C=S**

{"ion_formed": "O=C(O)CC[NH+]=C=S", "atom": "N", "proton_affinity_kj_per_mol": 838.8}
{"ion_formed": "OC(=[OH+])CCN=C=S", "atom": "O", "proton_affinity_kj_per_mol": 831.0}
{"ion_formed": "O=C(O)CCN=C=[SH+]", "atom": "S", "proton_affinity_kj_per_mol": 809.1}

**NC(O)Cc1ncno1**

{"ion_formed": "[NH3+]C(O)Cc1ncno1", "atom": "N", "proton_affinity_kj_per_mol": 901.4}
{"ion_formed": "NC(O)Cc1[nH+]cno1", "atom": "N", "proton_affinity_kj_per_mol": 886.8}
{"ion_formed": "NC(O)Cc1nc[nH+]o1", "atom": "N", "proton_affinity_kj_per_mol": 831.7}

**NCc1cocc1Cl**

{"ion_formed": "[NH3+]Cc1cocc1Cl", "atom": "N", "proton_affinity_kj_per_mol": 914.4}

**N#CCCC=C=O**

{"ion_formed": "[NH+]#CCCC=C=O", "atom": "N", "proton_affinity_kj_per_mol": 792.4}
{"ion_formed": "N#CCCC=C=[OH+]", "atom": "O", "proton_affinity_kj_per_mol": 700.1}